# Calculated conformers (isolated molecules, atoms numbered as in the SMILES, hydrogens last, ±0.1 kcal/mol)

## C=C(C)CC(=O)O[C@@H](C)CC

{"conformer": "1", "shape": "C1-C2-C4-C5 108°; C2-C4-C5-O6 84°; C4-C5-O7-C8 176°; C5-O7-C8-C9 84°; O7-C8-C10-C11 63°", "relative_energy_kcal_per_mol": 0.00}
{"conformer": "2", "shape": "C1-C2-C4-C5 -110°; C2-C4-C5-O6 -81°; C4-C5-O7-C8 -177°; C5-O7-C8-C9 82°; O7-C8-C10-C11 62°", "relative_energy_kcal_per_mol": 0.15}
{"conformer": "3", "shape": "C1-C2-C4-C5 109°; C2-C4-C5-O6 83°; C4-C5-O7-C8 174°; C5-O7-C8-C9 132°; O7-C8-C10-C11 61°", "relative_energy_kcal_per_mol": 0.19}
{"conformer": "4", "shape": "C1-C2-C4-C5 114°; C2-C4-C5-O6 -5°; C4-C5-O7-C8 178°; C5-O7-C8-C9 131°; O7-C8-C10-C11 63°", "relative_energy_kcal_per_mol": 0.73}
{"conformer": "5", "shape": "C1-C2-C4-C5 115°; C2-C4-C5-O6 -11°; C4-C5-O7-C8 178°; C5-O7-C8-C9 81°; O7-C8-C10-C11 176°", "relative_energy_kcal_per_mol": 0.85}

## CC(C)(C)[C@@H](Br)Cc1ccco1

{"conformer": "1", "shape": "C1-C2-C5-Br6 173°; C2-C5-C7-C8 170°; C5-C7-C8-C9 121°", "relative_energy_kcal_per_mol": 0.00}
{"conformer": "2", "shape": "C1-C2-C5-Br6 -57°; C2-C5-C7-C8 -58°; C5-C7-C8-C9 -77°", "relative_energy_kcal_per_mol": 0.83}
{"conformer": "3", "shape": "C1-C2-C5-Br6 50°; C2-C5-C7-C8 63°; C5-C7-C8-C9 -124°", "relative_energy_kcal_per_mol": 0.85}
{"conformer": "4", "shape": "C1-C2-C5-Br6 173°; C2-C5-C7-C8 168°; C5-C7-C8-C9 -40°", "relative_energy_kcal_per_mol": 1.50}
{"conformer": "5", "shape": "C1-C2-C5-Br6 -57°; C2-C5-C7-C8 -52°; C5-C7-C8-C9 116°", "relative_energy_kcal_per_mol": 2.15}

## NCCC(=O)OC(=O)COc1ccccc1

{"conformer": "1", "shape": "H17-N1-C2-C3 68°; N1-C2-C3-C4 174°; C2-C3-C4-O5 -1°; C3-C4-O6-C7 152°; C4-O6-C7-O8 143°", "relative_energy_kcal_per_mol": 0.00}
{"conformer": "2", "shape": "H17-N1-C2-C3 76°; N1-C2-C3-C4 -65°; C2-C3-C4-O5 -5°; C3-C4-O6-C7 154°; C4-O6-C7-O8 -32°", "relative_energy_kcal_per_mol": 0.70}
{"conformer": "3", "shape": "H17-N1-C2-C3 172°; N1-C2-C3-C4 -178°; C2-C3-C4-O5 3°; C3-C4-O6-C7 -163°; C4-O6-C7-O8 39°", "relative_energy_kcal_per_mol": 0.89}
{"conformer": "4", "shape": "H17-N1-C2-C3 -174°; N1-C2-C3-C4 178°; C2-C3-C4-O5 -7°; C3-C4-O6-C7 164°; C4-O6-C7-O8 -41°", "relative_energy_kcal_per_mol": 0.89}
{"conformer": "5", "shape": "H17-N1-C2-C3 -69°; N1-C2-C3-C4 -175°; C2-C3-C4-O5 7°; C3-C4-O6-C7 177°; C4-O6-C7-O8 151°", "relative_energy_kcal_per_mol": 1.83}

## O=C1[C@H]([N+](=O)[O-])CC[C@@H]1c1ccccc1

{"conformer": "1", "shape": "C2-C3-N4-O5 -47°; C8-C9-C10-C11 113°", "relative_energy_kcal_per_mol": 0.00}
{"conformer": "2", "shape": "C2-C3-N4-O5 110°; C8-C9-C10-C11 89°", "relative_energy_kcal_per_mol": 0.73}
{"conformer": "3", "shape": "C2-C3-N4-O5 110°; C8-C9-C10-C11 166°", "relative_energy_kcal_per_mol": 1.22}
{"conformer": "4", "shape": "C2-C3-N4-O5 109°; C8-C9-C10-C11 -5°", "relative_energy_kcal_per_mol": 1.31}